Computed conformers (gas phase, atoms numbered as in the SMILES, hydrogens last, from a machine-learned potential, ±0.4 kJ/mol)

C=Cc1nc(C(C)(C)C)co1

conformer: shape | energy above the lowest (kJ/mol)
1: C1-C2-C3-N4 -180°; N4-C5-C6-C7 -59° | 0.00
2: C1-C2-C3-N4 -1°; N4-C5-C6-C7 60° | 2.17
3: C1-C2-C3-N4 180°; N4-C5-C6-C7 -1° | 10.16
4: C1-C2-C3-N4 0°; N4-C5-C6-C7 -1° | 12.20

COC(=O)[C@@H](N)[C@@]12CC[C@@H](NN)[C@@]1(C(=O)OC)CC2

1: C1-O2-C3-O4 -1°; O2-C3-C5-N6 -165°; C3-C5-N6-H24 -25°; C3-C5-C7-C8 89°; C9-C10-N11-N12 -173°; hydrogen bond N6-H···O4 2.12 Å | 0.00
2: C1-O2-C3-O4 1°; O2-C3-C5-N6 70°; C3-C5-N6-H24 -68°; C3-C5-C7-C8 73°; C9-C10-N11-N12 176° | 9.28
3: C1-O2-C3-O4 -3°; O2-C3-C5-N6 103°; C3-C5-N6-H24 62°; C3-C5-C7-C8 -44°; C9-C10-N11-N12 178° | 16.01
4: C1-O2-C3-O4 2°; O2-C3-C5-N6 71°; C3-C5-N6-H24 46°; C3-C5-C7-C8 74°; C9-C10-N11-N12 177° | 16.46
5: C1-O2-C3-O4 1°; O2-C3-C5-N6 49°; C3-C5-N6-H24 -160°; C3-C5-C7-C8 79°; C9-C10-N11-N12 -169° | 19.37